Computed reaction thermochemistry (isolated molecules, 298.15 K, ±3 kJ/mol)

reaction	type	heat of reaction (kJ/mol)	Gibbs energy of reaction (kJ/mol)	log10 K
CC(C)(C)N1CCOC(C2CC2)C1 + hydrogen, [H][H] = CCCC1CN(C(C)(C)C)CCO1	opening of the three-membered ring with hydrogen	-147	-114	19.9
NC(=O)c1ccncc1F + methane, C = Cc1ccncc1F + formamide, NC=O	exchange of groups with methane	25	13	-2.3
OOC1CCCC(C(F)(F)F)C1 = O=C1CCCC(C(F)(F)F)C1 + water, O	loss of water from the hydroperoxide	-249	-296	51.8